Relaxed molecules, calculated positions (nm). Atoms in the order of the SMILES, hydrogens last

BrCCc1ccncc1

Aromatic bonds: C4:C5, C4:C9, C5:C6, C6:N7, N7:C8, C8:C9

Angles: Br1–C2–C3 111°, C2–C3–C4 110°, C3–C4–C5 121°, C3–C4–C9 121°, C5–C4–C9 117°, C4–C5–C6 119°, C5–C6–N7 124°, C6–N7–C8 117°, N7–C8–C9 124°, C4–C9–C8 119°

| atom | x (nm) | y (nm) | z (nm) |
| --- | --- | --- | --- |
| Br1 | 0.0155 | 0.0918 | 0.3983 |
| C2 | -0.0197 | 0.0880 | 0.2071 |
| C3 | 0.0490 | -0.0307 | 0.1416 |
| C4 | 0.0200 | -0.0307 | -0.0059 |
| C5 | 0.1015 | 0.0373 | -0.0959 |
| C6 | 0.0680 | 0.0381 | -0.2307 |
| N7 | -0.0397 | -0.0228 | -0.2809 |
| C8 | -0.1176 | -0.0876 | -0.1941 |
| C9 | -0.0925 | -0.0943 | -0.0576 |
| H10 | 0.0167 | 0.1824 | 0.1678 |
| H11 | -0.1276 | 0.0833 | 0.1963 |
| H12 | 0.0131 | -0.1228 | 0.1873 |
| H13 | 0.1563 | -0.0244 | 0.1592 |
| H14 | 0.1906 | 0.0884 | -0.0619 |
| H15 | 0.1305 | 0.0901 | -0.3021 |
| H16 | -0.2045 | -0.1370 | -0.2359 |
| H17 | -0.1595 | -0.1492 | 0.0072 |

CN(C)COC[N+](=O)[O-]

Double bond: N7=O8

Angles: C1–N2–C3 111°, C1–N2–C4 111°, C3–N2–C4 111°, N2–C4–O5 111°, C4–O5–C6 114°, O5–C6–N7 112°, C6–N7–O8 115°, C6–N7–O9 119°, O8–N7–O9 126°

| atom | x (nm) | y (nm) | z (nm) |
| --- | --- | --- | --- |
| C1 | -0.0629 | -0.1140 | -0.1634 |
| N2 | -0.0726 | -0.0504 | -0.0329 |
| C3 | -0.1834 | -0.1050 | 0.0437 |
| C4 | 0.0506 | -0.0609 | 0.0400 |
| O5 | 0.1507 | 0.0232 | -0.0165 |
| C6 | 0.1216 | 0.1565 | -0.0110 |
| N7 | 0.1559 | 0.2181 | 0.1243 |
| O8 | 0.1461 | 0.3396 | 0.1290 |
| O9 | 0.1877 | 0.1451 | 0.2161 |
| H10 | -0.1540 | -0.0953 | -0.2199 |
| H11 | 0.0212 | -0.0724 | -0.2182 |
| H12 | -0.0486 | -0.2227 | -0.1548 |
| H13 | -0.1727 | -0.2128 | 0.0622 |
| H14 | -0.2760 | -0.0893 | -0.0111 |
| H15 | -0.1909 | -0.0540 | 0.1395 |
| H16 | 0.0331 | -0.0337 | 0.1440 |
| H17 | 0.0950 | -0.1611 | 0.0359 |
| H18 | 0.0159 | 0.1786 | -0.0253 |
| H19 | 0.1832 | 0.2107 | -0.0818 |

O=C(O)CCC(F)F

Double bond: O1=C2

Angles: O1–C2–O3 123°, O1–C2–C4 126°, O3–C2–C4 111°, C2–C4–C5 112°, C4–C5–C6 112°, C5–C6–F7 110°, C5–C6–F8 110°, F7–C6–F8 107°

| atom | x (nm) | y (nm) | z (nm) |
| --- | --- | --- | --- |
| O1 | 0.2199 | -0.0080 | -0.1026 |
| C2 | 0.1196 | 0.0561 | -0.1204 |
| O3 | 0.1094 | 0.1505 | -0.2160 |
| C4 | -0.0080 | 0.0431 | -0.0423 |
| C5 | 0.0028 | -0.0631 | 0.0656 |
| C6 | -0.1243 | -0.0760 | 0.1445 |
| F7 | -0.1563 | 0.0428 | 0.2029 |
| F8 | -0.2282 | -0.1084 | 0.0626 |
| H9 | 0.1946 | 0.1526 | -0.2614 |
| H10 | -0.0313 | 0.1407 | 0.0004 |
| H11 | -0.0882 | 0.0205 | -0.1125 |
| H12 | 0.0256 | -0.1601 | 0.0215 |
| H13 | 0.0836 | -0.0395 | 0.1346 |
| H14 | -0.1196 | -0.1512 | 0.2230 |

C[S@@](=O)Cc1ccc([N+](=O)[O-])cc1

Double bonds: S2=O3, N9=O10
Aromatic bonds: C5:C6, C5:C13, C6:C7, C7:C8, C8:C12, C12:C13

Angles: C1–S2–O3 106°, C1–S2–C4 98°, O3–S2–C4 107°, S2–C4–C5 114°, C4–C5–C6 120°, C4–C5–C13 120°, C6–C5–C13 119°, C5–C6–C7 121°, C6–C7–C8 118°, C7–C8–N9 119°, C7–C8–C12 122°, N9–C8–C12 119°, C8–N9–O10 118°, C8–N9–O11 118°, O10–N9–O11 125°, C8–C12–C13 119°, C5–C13–C12 120°

| atom | x (nm) | y (nm) | z (nm) |
| --- | --- | --- | --- |
| C1 | -0.1671 | -0.2335 | 0.0247 |
| S2 | -0.1979 | -0.1810 | -0.1441 |
| O3 | -0.2850 | -0.0615 | -0.1357 |
| C4 | -0.0291 | -0.1210 | -0.1826 |
| C5 | 0.0217 | -0.0194 | -0.0860 |
| C6 | 0.1231 | -0.0520 | 0.0042 |
| C7 | 0.1686 | 0.0406 | 0.0968 |
| C8 | 0.1102 | 0.1663 | 0.0981 |
| N9 | 0.1578 | 0.2652 | 0.1957 |
| O10 | 0.2472 | 0.2310 | 0.2718 |
| O11 | 0.1052 | 0.3754 | 0.1948 |
| C12 | 0.0089 | 0.2019 | 0.0106 |
| C13 | -0.0351 | 0.1083 | -0.0820 |
| H14 | -0.0912 | -0.3117 | 0.0257 |
| H15 | -0.1364 | -0.1477 | 0.0839 |
| H16 | -0.2615 | -0.2727 | 0.0617 |
| H17 | -0.0405 | -0.0798 | -0.2828 |
| H18 | 0.0350 | -0.2090 | -0.1879 |
| H19 | 0.1674 | -0.1507 | 0.0015 |
| H20 | 0.2474 | 0.0174 | 0.1668 |
| H21 | -0.0337 | 0.3009 | 0.0153 |
| H22 | -0.1148 | 0.1332 | -0.1504 |